## Reaction energies, computed (isolated molecules, 298.15 K, ±3 kJ/mol)

| reaction | type | ΔH (kJ/mol) | ΔG (kJ/mol) |
| --- | --- | --- | --- |
| C=CCc1ccc(CCO)cc1 + hydrogen, [H][H] = CCCc1ccc(CCO)cc1 | hydrogenation of the C=C bond | -127.3 | -92.1 |
| C=CCc1ccc(CCO)cc1 = C=CCc1ccc(C=C)cc1 + water, O | loss of water | 31.3 | -16.1 |